Reaction enthalpies from bond strengths (computed, gas phase, 298.15 K, bond dissociation enthalpies in kJ/mol, ±2 kJ/mol):

COC(=S)C[N+](=O)[O-] + S (hydrogen sulfide) -> O=[N+]([O-])CS + COC=S; broken C-C in COC(=S)C[N+](=O)[O-] 356, S-H in S (hydrogen sulfide) 380; formed C-S in O=[N+]([O-])CS 302, C-H in COC=S 403; ΔH 736 - 705 = 31 kJ/mol